# Reaction enthalpies from bond strengths, calculated (gas phase, 298.15 K, bond dissociation enthalpies in kJ/mol, from a machine-learned potential, ±2 kJ/mol)

ClCCC(Cl)c1cccs1 + hydrogen sulfide (S) -> SCCCl + 2-chloromethylthiophene (ClCc1cccs1)
Broken: C-C in ClCCC(Cl)c1cccs1 314.6, S-H in hydrogen sulfide (S) 380.5
Formed: C-S in SCCCl 311.2, C-H in 2-chloromethylthiophene (ClCc1cccs1) 351.5
ΔH = 695.1 - 662.7 = 32.4 kJ/mol